# Geometry and vibrations (calculated, gas phase, Å, at the energy minimum)

## C=C(C)[C@@H]1CC[C@@H](F)CC1, C9H15F

Frequencies (harmonic, cm-1): 22, 83, 161, 189, 221, 226, 282, 328, 336, 442, 464, 474, 504, 545, 584, 733, 793, 803, 854, 915, 916, 918, 973, 985, 1014, 1027, 1052, 1065, 1076, 1090, 1119, 1153, 1177, 1240, 1263, 1280, 1321, 1325, 1325, 1340, 1347, 1376, 1391, 1410, 1414, 1419, 1457, 1488, 1493, 1497, 1500, 1505, 1513, 1698, 3012, 3026, 3030, 3031, 3038, 3039, 3044, 3083, 3086, 3095, 3098, 3100, 3127, 3138, 3226
Zero-point energy: 140.5 kcal/mol
Entropy at 298.15 K (vibrations below 60 cm^-1 counted as 60): 410.0 J/(mol K)
Rotational constants (GHz): 3.014, 0.693, 0.660

25
C=C(C)[C@@H]1CC[C@@H](F)CC1 C9H15F
C 0.0491 1.0028 -1.9537
H -2.7926 -1.2338 1.2380
C -0.7228 -1.4858 0.9134
C -0.0608 -0.3433 -1.2420
H -2.0569 -2.8021 1.8842
H 1.9880 1.5374 -1.1979
H 0.2245 -3.2677 1.6341
F 1.0102 3.1648 -1.8301
H -0.4749 2.6129 0.2153
H 0.9186 -0.8301 -1.2385
H 1.2683 -1.8459 1.6520
C 0.5026 2.1250 0.2380
H 1.1912 2.7898 0.7594
H 0.0505 0.9186 1.9725
H 0.9128 -2.6484 0.1328
H -0.9346 1.4742 -2.0179
H 1.3925 0.3255 1.0089
C 0.9662 1.9277 -1.1869
H -1.5296 0.3129 0.1612
C 0.3986 0.7780 0.9486
H -0.7406 -1.0008 -1.7853
H 0.4216 0.8775 -2.9702
C -0.5466 -0.1683 0.2007
C -1.9206 -1.8605 1.3694
C 0.4852 -2.3603 1.0938

## CC(C)c1c(C(=O)c2cccc3[nH]ccc23)nn(CO)c1F, C16H16FN3O2

Frequencies (harmonic, cm-1): 21, 24, 43, 57, 64, 70, 114, 125, 155, 167, 185, 214, 216, 244, 254, 264, 273, 305, 323, 365, 384, 386, 417, 428, 436, 458, 484, 520, 578, 590, 617, 620, 636, 650, 697, 703, 724, 742, 766, 777, 792, 830, 853, 890, 900, 911, 912, 923, 935, 974, 977, 1004, 1045, 1082, 1094, 1097, 1115, 1121, 1147, 1157, 1188, 1192, 1217, 1239, 1265, 1292, 1301, 1345, 1349, 1372, 1376, 1391, 1395, 1401, 1420, 1424, 1443, 1455, 1463, 1490, 1496, 1500, 1502, 1512, 1519, 1539, 1545, 1550, 1618, 1642, 1657, 1696, 3030, 3038, 3074, 3082, 3105, 3115, 3120, 3130, 3162, 3182, 3200, 3228, 3260, 3294, 3695, 3822
Zero-point energy: 189.0 kcal/mol
Entropy at 298.15 K (vibrations below 60 cm^-1 counted as 60): 609.4 J/(mol K)
Rotational constants (GHz): 0.487, 0.166, 0.139

38
CC(C)c1c(C(=O)c2cccc3[nH]ccc23)nn(CO)c1F C16H16FN3O2
F -0.0226 -0.4527 4.2543
H -0.8968 0.4027 -6.1553
C -0.1121 -0.0330 0.8034
C -0.8706 -0.2105 -4.1296
H 0.5902 2.3224 -5.5448
H 2.4784 -0.5864 4.0813
C -1.1570 -1.4049 -1.6682
H -2.1331 -1.7817 -4.9153
O -3.2598 0.6774 3.3501
C 0.4879 1.5105 -3.4860
H -3.3180 -1.1990 2.4770
H 1.1048 2.1689 -2.9048
C 0.7218 -0.0415 1.9569
H 3.9282 -0.6130 3.0820
H 2.0561 1.8952 3.3947
C -1.6495 -1.3622 -4.0436
O 1.2888 1.0486 -0.7064
H -1.2848 -1.8895 -0.7134
H 2.6250 -0.0019 1.0834
C 2.2009 0.1884 2.0690
C 0.2417 1.6000 -4.8276
H -2.3671 -2.8534 -2.6934
C 2.8492 -0.7631 3.0721
C -1.7776 -1.9541 -2.7993
H -2.5152 -1.0410 4.0662
H -3.4766 1.0746 2.5024
H 3.5670 1.8146 2.4828
C -0.1832 -0.3146 2.9480
H 2.6520 -1.8033 2.8146
C -0.3786 -0.2550 -1.7503
N -1.4177 -0.4706 2.4200
N -1.3915 -0.2845 1.0880
C 0.3297 0.3029 -0.5751
C -2.6850 -0.5720 3.1025
C -0.2160 0.3573 -3.0130
N -0.5753 0.5667 -5.2213
H 2.0752 2.3120 1.6731
C 2.4914 1.6456 2.4257

## C#C[C@]1(NC(=O)CO)CCc2nc(O[C@H]3COCCCO3)ncc21, C16H19N3O5

Frequencies (harmonic, cm-1): 17, 26, 38, 52, 59, 68, 81, 98, 98, 124, 136, 172, 187, 205, 222, 242, 278, 289, 309, 352, 355, 370, 391, 400, 413, 430, 447, 462, 478, 484, 505, 541, 578, 593, 628, 638, 646, 650, 656, 672, 679, 728, 767, 786, 802, 815, 830, 882, 912, 935, 945, 963, 965, 979, 984, 1005, 1017, 1033, 1043, 1047, 1074, 1092, 1114, 1129, 1144, 1158, 1175, 1189, 1218, 1221, 1233, 1260, 1263, 1265, 1269, 1291, 1295, 1307, 1316, 1324, 1341, 1345, 1347, 1359, 1389, 1405, 1417, 1424, 1434, 1454, 1460, 1468, 1469, 1474, 1494, 1498, 1507, 1510, 1524, 1556, 1622, 1643, 1743, 2176, 2990, 3014, 3024, 3035, 3037, 3050, 3077, 3085, 3093, 3102, 3105, 3110, 3125, 3145, 3147, 3164, 3458, 3631, 3699
Zero-point energy: 217.3 kcal/mol
Entropy at 298.15 K (vibrations below 60 cm^-1 counted as 60): 650.4 J/(mol K)
Rotational constants (GHz): 0.507, 0.107, 0.098

43
C#C[C@]1(NC(=O)CO)CCc2nc(O[C@H]3COCCCO3)ncc21 C16H19N3O5
C -0.4058 -0.6652 -0.9609
C -0.4804 0.9003 -4.2350
C -4.7098 -0.0317 -2.3660
H -5.7645 0.0141 -2.2503
H 3.4323 1.0439 2.6042
O 0.9501 -1.1401 3.0564
C -3.5124 -0.0978 -2.4821
H 1.0499 -1.1758 6.3994
C -1.4867 1.3979 -0.5756
O 3.3967 -0.2380 4.1694
H 2.4982 0.6607 5.7843
C -1.3485 0.2651 -1.3579
N 0.3530 -0.5124 0.1200
H -2.4816 1.2610 -4.1551
C -1.5495 -1.6258 -2.8228
C -0.3316 1.9126 -5.3601
H 1.4716 1.3459 -5.2059
H -0.9927 1.6334 -6.1851
C -2.0541 -0.1545 -2.6263
H 2.1776 -0.6935 1.5785
H -2.3612 -2.2957 -2.5478
H 1.7928 -2.2537 5.2161
H -0.4294 -1.3705 4.4992
C 0.4917 -0.8074 4.3634
O 0.9958 1.9517 -5.7924
H -0.3962 -2.7732 -1.3413
C 1.6980 -0.1770 2.4032
H 0.5987 -1.8052 -2.4352
C -0.3431 -1.8350 -1.8907
H 3.4976 -0.7623 6.1057
H 2.1783 1.3888 3.7958
O 0.8612 0.8682 1.8931
N -1.7302 0.7212 -3.7614
O 0.4964 0.3030 -3.8099
C 2.7010 0.5854 3.2683
N -0.7445 1.5812 0.5141
C 2.7547 -0.3449 5.4288
H -2.2047 2.1761 -0.8077
C 0.1326 0.6133 0.7934
H -0.6481 2.8933 -4.9914
H -1.3085 -1.7949 -3.8684
H 0.2427 0.2554 4.4260
C 1.5127 -1.2176 5.4096

## CC(C)c1cnc(CCc2ccsn2)nn1, C11H14N4S

Frequencies (harmonic, cm-1): 16, 26, 32, 52, 68, 108, 145, 192, 223, 236, 265, 298, 342, 351, 377, 389, 452, 481, 491, 567, 582, 613, 656, 679, 700, 721, 762, 812, 838, 844, 851, 895, 912, 918, 935, 956, 969, 981, 984, 1030, 1067, 1075, 1087, 1096, 1141, 1156, 1190, 1214, 1256, 1262, 1286, 1325, 1346, 1348, 1367, 1392, 1400, 1414, 1419, 1440, 1456, 1482, 1492, 1493, 1499, 1508, 1521, 1547, 1560, 1609, 3036, 3037, 3039, 3061, 3070, 3115, 3117, 3117, 3123, 3128, 3132, 3162, 3223, 3250
Zero-point energy: 151.3 kcal/mol
Entropy at 298.15 K (vibrations below 60 cm^-1 counted as 60): 519.7 J/(mol K)
Rotational constants (GHz): 0.773, 0.355, 0.279

30
CC(C)c1cnc(CCc2ccsn2)nn1 C11H14N4S
H 0.8108 -1.1705 2.8259
N -0.8675 -0.0002 1.0617
C 0.7169 -2.1528 2.3646
H -0.7491 -3.2903 1.2869
S 3.0803 1.0966 -0.2276
H 0.4300 0.7330 -3.3944
C -1.7548 -2.2052 2.8421
C 1.8259 3.0074 -1.2399
H -1.7247 -1.2179 3.3005
H -1.5877 -2.9543 3.6151
H 0.8890 -2.9138 3.1252
C -1.1235 0.5794 -1.1398
H 3.3028 3.4738 0.3306
H -1.1882 -2.6453 -0.9584
N -0.9837 0.9467 0.1333
N -1.2276 -0.6834 -1.5820
C -0.6792 -2.3093 1.7640
H 0.3493 2.4913 -3.5638
H 1.4369 3.9823 -1.4890
H -1.2488 2.6207 -1.6643
C -0.8928 -1.2759 0.6913
H -1.8517 1.5067 -2.9099
C 1.4034 1.7924 -1.8435
C 0.3018 1.6678 -2.8512
C -1.1099 -1.6091 -0.6497
C 2.7848 2.7666 -0.2957
H -2.7500 -2.3578 2.4255
C -1.0759 1.6690 -2.1631
H 1.4889 -2.2451 1.6013
N 1.9943 0.6971 -1.3957